# Computed conformers (gas phase, atoms numbered as in the SMILES, hydrogens last, ±0.1 kcal/mol)

## C=C/C(CS)=N\C

conformer	shape	relative energy (kcal/mol)
1	C1-C2-C3-C4 2°; C2-C3-C4-S5 -79°; C3-C4-S5-H13 -61°	0.00
2	C1-C2-C3-C4 10°; C2-C3-C4-S5 77°; C3-C4-S5-H13 -63°	0.68
3	C1-C2-C3-C4 136°; C2-C3-C4-S5 73°; C3-C4-S5-H13 62°	1.08
4	C1-C2-C3-C4 -1°; C2-C3-C4-S5 73°; C3-C4-S5-H13 171°	1.56
5	C1-C2-C3-C4 -134°; C2-C3-C4-S5 71°; C3-C4-S5-H13 63°	1.78

## COc1cc(Oc2c[nH]nc2C#Cc2ccnnc2)cnc1O

conformer	shape	relative energy (kcal/mol)
1	C1-O2-C3-C4 -4°; C4-C5-O6-C7 43°; C5-O6-C7-C8 -145°; N21-C22-O23-H34 179°	0.00
2	C1-O2-C3-C4 -1°; C4-C5-O6-C7 136°; C5-O6-C7-C8 147°; N21-C22-O23-H34 180°	0.59
3	C1-O2-C3-C4 1°; C4-C5-O6-C7 -142°; C5-O6-C7-C8 -135°; N21-C22-O23-H34 -178°	1.23